## Enthalpies of homolysis (calculated, isolated molecules, 298.15 K, machine-learned potential, ±2 kJ/mol)

### CCOc1ccnc2c1CCCC2

| bond | radicals formed | enthalpy of homolysis (kJ/mol) |
| --- | --- | --- |
| C-C | methyl radical ([CH3]) + [CH2]Oc1ccnc2c1CCCC2 | 375 |
| C-O | ethyl radical ([CH2]C) + [O]c1ccnc2c1CCCC2 | 300 |
| C-O | CC[O] + [c]1ccnc2c1CCCC2 | 433 |
| C-H | [CH2]COc1ccnc2c1CCCC2 + hydrogen atom ([H]) | 430 |
| C-H | C[CH]Oc1ccnc2c1CCCC2 + hydrogen atom ([H]) | 405 |
| C-H | CCOc1[c]cnc2c1CCCC2 + hydrogen atom ([H]) | 473 |
| C-H | CCOc1c[c]nc2c1CCCC2 + hydrogen atom ([H]) | 446 |
| C-H | CCOc1ccnc2c1[CH]CCC2 + hydrogen atom ([H]) | 361 |
| C-H | CCOc1ccnc2c1C[CH]CC2 + hydrogen atom ([H]) | 413 |
| C-H | CCOc1ccnc2c1CC[CH]C2 + hydrogen atom ([H]) | 414 |
| C-H | CCOc1ccnc2c1CCC[CH]2 + hydrogen atom ([H]) | 367 |

### CCOc1ccncn1

| bond | radicals formed | enthalpy of homolysis (kJ/mol) |
| --- | --- | --- |
| C-C | methyl radical ([CH3]) + [CH2]Oc1ccncn1 | 377 |
| C-O | ethyl radical ([CH2]C) + [O]c1ccncn1 | 347 |
| C-O | CC[O] + [c]1ccncn1 | 444 |
| C-H | [CH2]COc1ccncn1 + hydrogen atom ([H]) | 431 |
| C-H | C[CH]Oc1ccncn1 + hydrogen atom ([H]) | 408 |
| C-H | CCOc1[c]cncn1 + hydrogen atom ([H]) | 484 |
| C-H | CCOc1c[c]ncn1 + hydrogen atom ([H]) | 451 |
| C-H | CCOc1ccn[c]n1 + hydrogen atom ([H]) | 454 |

### CCOc1ccnnn1

| bond | radicals formed | enthalpy of homolysis (kJ/mol) |
| --- | --- | --- |
| C-C | methyl radical ([CH3]) + [CH2]Oc1ccnnn1 | 380 |
| C-O | ethyl radical ([CH2]C) + [O]c1ccnnn1 | 311 |
| C-O | CC[O] + [c]1ccnnn1 | 443 |
| C-H | [CH2]COc1ccnnn1 + hydrogen atom ([H]) | 431 |
| C-H | C[CH]Oc1ccnnn1 + hydrogen atom ([H]) | 411 |
| C-H | CCOc1[c]cnnn1 + hydrogen atom ([H]) | 472 |
| C-H | CCOc1c[c]nnn1 + hydrogen atom ([H]) | 456 |